Deprotonation enthalpies, computed (gas phase, 298.15 K, from a machine-learned potential, ±1.9 kJ/mol)

**COc1nnn[nH]1**

ion formed: atom | deprotonation enthalpy (kJ/mol)
COc1nnn[n-]1: N | 1387.1

**CC(=O)C1C=COC1**

CC(=O)[C-]1C=COC1: C | 1486.7
[CH2-]C(=O)C1C=COC1: C | 1516.0

**C=CCNC(=O)NCS**

C=CCNC(=O)NC[S-]: S | 1438.3
C=CCNC(=O)[N-]CS: N | 1467.6
C=CC[N-]C(=O)NCS: N | 1471.4

**CC(=O)C(=O)CCCO**

CC(=O)C(=O)[CH-]CCO: C | 1429.1
[CH2-]C(=O)C(=O)CCCO: C | 1464.5

**CN(CBr)C(=O)CN**

CN(CBr)C(=O)C[NH-]: N | 1579.7